Vibrations, computed (gas phase, harmonic):

NN[C@@]1(S(N)(=O)=O)CCC[C@@H](F)C1, C6H14FN3O2S

Harmonic vibrations (cm^-1): 60, 114, 118, 152, 200, 218, 229, 255, 272, 306, 315, 325, 354, 384, 412, 427, 432, 474, 499, 523, 544, 614, 651, 666, 780, 804, 863, 884, 906, 921, 940, 961, 975, 1056, 1071, 1084, 1112, 1134, 1150, 1158, 1188, 1197, 1236, 1260, 1290, 1303, 1327, 1337, 1353, 1382, 1386, 1394, 1412, 1425, 1488, 1491, 1503, 1513, 1522, 1593, 1696, 3036, 3037, 3051, 3060, 3096, 3100, 3105, 3110, 3123, 3477, 3532, 3541, 3587, 3644
Zero-point energy: 6.146 eV
Entropy at 298.15 K (vibrations below 60 cm^-1 counted as 60): 463.0 J/(mol K)
Rotational constants (GHz): 1.051, 0.580, 0.531

CC(C)/N=C/C=C\C=O, C7H11NO

Harmonic vibrations (cm^-1): 31, 61, 106, 127, 170, 215, 223, 267, 314, 380, 387, 482, 502, 541, 758, 823, 858, 937, 942, 969, 979, 1003, 1022, 1024, 1118, 1151, 1184, 1204, 1251, 1326, 1366, 1387, 1401, 1416, 1432, 1449, 1489, 1495, 1502, 1518, 1636, 1672, 1747, 2947, 2980, 3039, 3042, 3112, 3121, 3124, 3124, 3127, 3168, 3186
Zero-point energy: 4.577 eV
Entropy at 298.15 K (vibrations below 60 cm^-1 counted as 60): 419.9 J/(mol K)
Rotational constants (GHz): 3.620, 0.669, 0.641

CC(C)/N=C\C=C/C=O, C7H11NO

Harmonic vibrations (cm^-1): 24, 56, 114, 133, 196, 227, 238, 263, 346, 352, 410, 415, 547, 576, 724, 781, 820, 932, 943, 951, 970, 1009, 1014, 1023, 1140, 1161, 1167, 1205, 1252, 1344, 1365, 1395, 1406, 1418, 1441, 1448, 1489, 1494, 1503, 1516, 1630, 1675, 1736, 2986, 3015, 3037, 3042, 3117, 3121, 3125, 3128, 3138, 3179, 3198
Zero-point energy: 4.583 eV
Entropy at 298.15 K (vibrations below 60 cm^-1 counted as 60): 416.8 J/(mol K)
Rotational constants (GHz): 5.302, 0.585, 0.564